Electron affinities of radicals (computed, isolated molecules, 298.15 K, ±0.02 eV)

| radical | anion | electron affinity (eV) |
| --- | --- | --- |
| [CH2]C(=O)C=Cc1cccc(CO)c1 | [CH2-]C(=O)C=Cc1cccc(CO)c1 | 2.266 |
| CC(=O)C=Cc1cccc(C[O])c1 | CC(=O)C=Cc1cccc(C[O-])c1 | 2.473 |